**Calculated isomers (gas phase, 298.15 K)**

C10H20N4O5 (±0.04 eV):

isomer                                                                relative enthalpy (eV)
CC(=O)N[C@@H](CO)[C@@H]1CC[C@@H](O)[C@](NN)([N+](=O)[O-])C1           0.000
CC(C)(C)[C@@H](N)[C@@]1(O)CC[C@H]([N+](=O)[O-])[C@H]([N+](=O)[O-])N1  2.163

C10H15N3OS (±0.011 eV):

isomer                           relative enthalpy (eV)
C1CC[C@@H]2Cc3nsnc3NC[C@@H]2OC1  0.000
C1CC[C@@H]2Cc3nsnc3NC[C@H]2OC1   0.062

C8H9N5O3 (±0.011 eV):

isomer                                   relative enthalpy (eV)
O=[N+]([O-])[C@@H]1CCCc2nnc(/C=N/O)nc21  0.000
O=[N+]([O-])[C@@H]1CCCc2nnc(/C=N\O)nc21  0.003

C13H8N6O2 (±0.04 eV):

isomer                              relative enthalpy (eV)
O=C(O)c1nncnc1/C=N\c1ccc2cccnc2n1   0.000
O=C(Oc1nnc2ccccc2n1)c1nnc2c(n1)CC2  2.171

C15H20 (±0.011 eV):

isomer                          relative enthalpy (eV)
CC[C@@H]1CCC=C[C@H]1Cc1ccccc1   0.000
CC[C@@H]1CCC=C[C@@H]1Cc1ccccc1  0.019

C12H11Cl (±0.01 eV):

isomer                           relative enthalpy (eV)
C#CC[C@@H]1C[C@H]1c1ccc(Cl)cc1   0.000
C#CC[C@@H]1C[C@@H]1c1ccc(Cl)cc1  0.017